Calculated positions (bohr), relaxed molecules. Atoms in the order of the SMILES, hydrogens last

COO[C@@H]1CCC[C@H](CN)C1

C1: at (-5.754, -2.369, 3.473)
O2: at (-5.502, -0.974, 1.215)
O3: at (-3.850, -2.496, -0.378)
C4: at (-1.950, -0.830, -1.297)
C5: at (-0.548, -2.313, -3.311)
C6: at (1.593, -0.720, -4.406)
C7: at (3.367, 0.217, -2.339)
C8: at (1.957, 1.678, -0.288)
C9: at (3.787, 2.540, 1.774)
N10: at (2.761, 4.129, 3.775)
C11: at (-0.175, 0.051, 0.780)
H12: at (-7.092, -1.298, 4.611)
H13: at (-6.510, -4.247, 3.093)
H14: at (-3.949, -2.527, 4.456)
H15: at (-2.885, 0.804, -2.161)
H16: at (-1.867, -2.895, -4.782)
H17: at (0.218, -4.026, -2.448)
H18: at (0.792, 0.901, -5.403)
H19: at (2.636, -1.821, -5.801)
H20: at (4.311, -1.404, -1.463)
H21: at (4.846, 1.401, -3.153)
H22: at (1.123, 3.369, -1.150)
H23: at (4.621, 0.871, 2.659)
H24: at (5.342, 3.571, 0.892)
H25: at (1.963, 5.701, 3.035)
H26: at (1.384, 3.212, 4.728)
H27: at (-1.256, 1.088, 2.194)
H28: at (0.637, -1.620, 1.695)

Angles: C1–O2–O3 105°, O2–O3–C4 106°, O3–C4–C5 105°, O3–C4–C11 112°, C5–C4–C11 111°, C4–C5–C6 110°, C5–C6–C7 111°, C6–C7–C8 112°, C7–C8–C9 110°, C7–C8–C11 110°, C9–C8–C11 112°, C8–C9–N10 117°, C4–C11–C8 111°

C8 [C@H]: H22, C9, C11 anticlockwise seen from C7

Nc1ccc(-c2ccc(Br)s2)cc1

N1: at (4.094, -1.439, 6.461)
C2: at (2.708, -1.009, 4.261)
C3: at (1.100, 1.075, 4.071)
C4: at (-0.182, 1.571, 1.842)
C5: at (0.080, 0.000, -0.263)
C6: at (-1.322, 0.528, -2.590)
C7: at (-3.616, 1.701, -2.858)
C8: at (-4.430, 1.901, -5.409)
C9: at (-2.721, 0.864, -7.034)
Br10: at (-2.991, 0.659, -10.547)
S11: at (-0.124, -0.333, -5.507)
C12: at (1.696, -2.077, -0.061)
C13: at (2.998, -2.575, 2.157)
H14: at (3.303, -0.738, 8.041)
H15: at (4.654, -3.239, 6.702)
H16: at (0.881, 2.329, 5.672)
H17: at (-1.378, 3.225, 1.726)
H18: at (-4.712, 2.361, -1.270)
H19: at (-6.186, 2.742, -6.015)
H20: at (1.914, -3.348, -1.649)
H21: at (4.240, -4.195, 2.266)

Aromatic bonds: C2:C3, C2:C13, C3:C4, C4:C5, C5:C12, C6:C7, C6:S11, C7:C8, C8:C9, C9:S11, C12:C13

Angles: N1–C2–C3 121°, N1–C2–C13 121°, C3–C2–C13 119°, C2–C3–C4 121°, C3–C4–C5 121°, C4–C5–C6 120°, C4–C5–C12 118°, C6–C5–C12 122°, C5–C6–C7 128°, C5–C6–S11 121°, C7–C6–S11 111°, C6–C7–C8 114°, C7–C8–C9 112°, C8–C9–Br10 127°, C8–C9–S11 113°, Br10–C9–S11 121°, C6–S11–C9 92°, C5–C12–C13 121°, C2–C13–C12 121°